**Conformers, calculated (gas phase, atoms numbered as in the SMILES, hydrogens last, ±0.4 kJ/mol)**

C[C@@H](CCBr)C(N)=O:

| conformer | shape | relative energy (kJ/mol) |
| --- | --- | --- |
| 1 | C1-C2-C3-C4 177°; C2-C3-C4-Br5 61°; C1-C2-C6-N7 129°; C2-C6-N7-H17 173° | 0.0 |
| 2 | C1-C2-C3-C4 -57°; C2-C3-C4-Br5 -61°; C1-C2-C6-N7 114°; C2-C6-N7-H17 179° | 7.0 |
| 3 | C1-C2-C3-C4 -177°; C2-C3-C4-Br5 177°; C1-C2-C6-N7 100°; C2-C6-N7-H17 -172° | 8.4 |

C[C@@H](CCBr)C1CC1:

| conformer | shape | relative energy (kJ/mol) |
| --- | --- | --- |
| 1 | C1-C2-C3-C4 -177°; C2-C3-C4-Br5 65°; C1-C2-C6-C7 78° | 0.0 |
| 2 | C1-C2-C3-C4 -59°; C2-C3-C4-Br5 -62°; C1-C2-C6-C7 154° | 2.0 |
| 3 | C1-C2-C3-C4 -175°; C2-C3-C4-Br5 178°; C1-C2-C6-C7 147° | 3.4 |
| 4 | C1-C2-C3-C4 -62°; C2-C3-C4-Br5 -177°; C1-C2-C6-C7 83° | 4.8 |
| 5 | C1-C2-C3-C4 63°; C2-C3-C4-Br5 179°; C1-C2-C6-C7 156° | 7.1 |

C[C@@H](CCBr)[N+](=O)[O-]:

| conformer | shape | relative energy (kJ/mol) |
| --- | --- | --- |
| 1 | C1-C2-C3-C4 178°; C2-C3-C4-Br5 65°; C1-C2-N6-O7 -73° | 0.0 |
| 2 | C1-C2-C3-C4 179°; C2-C3-C4-Br5 177°; C1-C2-N6-O7 -59° | 3.3 |
| 3 | C1-C2-C3-C4 -58°; C2-C3-C4-Br5 -60°; C1-C2-N6-O7 118° | 3.9 |
| 4 | C1-C2-C3-C4 61°; C2-C3-C4-Br5 -180°; C1-C2-N6-O7 157° | 7.6 |
| 5 | C1-C2-C3-C4 -66°; C2-C3-C4-Br5 -177°; C1-C2-N6-O7 -58° | 9.3 |

C[C@@H](CCC#N)N(C)C:

| conformer | shape | relative energy (kJ/mol) |
| --- | --- | --- |
| 1 | C1-C2-C3-C4 -177°; C2-C3-C4-C5 61°; C1-C2-N7-C8 75° | 0.0 |
| 2 | C1-C2-C3-C4 -179°; C2-C3-C4-C5 178°; C1-C2-N7-C8 73° | 2.3 |
| 3 | C1-C2-C3-C4 69°; C2-C3-C4-C5 180°; C1-C2-N7-C8 175° | 5.1 |
| 4 | C1-C2-C3-C4 179°; C2-C3-C4-C5 -83°; C1-C2-N7-C8 74° | 5.6 |
| 5 | C1-C2-C3-C4 -59°; C2-C3-C4-C5 -56°; C1-C2-N7-C8 75° | 7.9 |